## Tautomers, calculated (gas phase, 298.15 K, ±3 kJ/mol)

tautomer A,tautomer B,ΔH (A to B) (kJ/mol),ΔG (A to B) (kJ/mol)
CC(=O)c1cccc(C(=O)CC(C)C)c1,CC(=O)c1cccc(C(O)=CC(C)C)c1,46.9,45.5
CC(=O)c1cccc(C(=O)CC(C)C)c1,C=C(O)c1cccc(C(=O)CC(C)C)c1,51.4,53.0
CC(=O)c1cccc(C(=O)CC(C)C)c1,C=C(O)c1cccc(C(O)=CC(C)C)c1,99.4,99.6
CC(=O)c1cccc(C(=O)CC(N)=O)c1,C=C(O)c1cccc(C(=O)C=C(N)O)c1,66.3,70.0
CC(=O)c1cccc(C(=O)CC(N)=O)c1,CC(=O)c1cccc(C(=O)C=C(N)O)c1,13.8,16.5
CC(=O)c1cccc(C(=O)CC(N)=O)c1,CC(=O)c1cccc(C(O)=CC(N)=O)c1,-3.7,-3.2
CC(=O)c1cccc(C(=O)CC(N)=O)c1,CC(=O)c1cccc(C(O)=CC(=N)O)c1,56.4,60.5
CC(=O)c1cccc(C(=O)CCN)c1,CC(=O)c1cccc(C(O)=CCN)c1,30.2,31.8
CC(=O)c1cccc(C(=O)CCN)c1,C=C(O)c1cccc(C(O)=CCN)c1,83.0,85.8
CC(=O)c1cccc(C(=O)CCN)c1,C=C(O)c1cccc(C(=O)CCN)c1,51.3,52.7
CC(=O)c1cccc(C(=O)CCO)c1,C=C(O)c1cccc(C(=O)CCO)c1,51.1,52.6
CC(=O)c1cccc(C(=O)CCO)c1,CC(=O)c1cccc(C(O)=CCO)c1,46.9,45.6
CC(=O)c1cccc(C(=O)CCO)c1,C=C(O)c1cccc(C(O)=CCO)c1,95.2,97.0
CC(=O)c1cccc(C(=O)CF)c1,C=C(O)c1cccc(C(=O)CF)c1,50.5,52.1
CC(=O)c1cccc(C(=O)CF)c1,C=C(O)c1cccc(C(O)=CF)c1,84.7,87.6
CC(=O)c1cccc(C(=O)CF)c1,CC(=O)c1cccc(C(O)=CF)c1,33.4,34.9
CC(=O)c1cccc(C(=O)CO)c1,C=C(O)c1cccc(C(O)=CO)c1,90.7,91.9
CC(=O)c1cccc(C(=O)CO)c1,CC(=O)c1cccc(C(O)C=O)c1,22.4,22.7
CC(=O)c1cccc(C(=O)CO)c1,C=C(O)c1cccc(C(=O)CO)c1,49.6,51.1
CC(=O)c1cccc(C(=O)CO)c1,C=C(O)c1cccc(C(O)C=O)c1,73.4,75.1
CC(=O)c1cccc(C(=O)CS)c1,C=C(O)c1cccc(C(=O)CS)c1,49.9,50.3
CC(=O)c1cccc(C(=O)CS)c1,C=C(O)c1cccc(C(O)C=S)c1,110.3,113.7
CC(=O)c1cccc(C(=O)CS)c1,CC(=O)c1cccc(C(O)=CS)c1,23.6,24.5
CC(=O)c1cccc(C(=O)CS)c1,C=C(O)c1cccc(C(O)=CS)c1,74.4,76.8
CC(=O)c1cccc(C(=O)Cc2ccccc2)c1,CC(=O)c1cccc(C(O)=Cc2ccccc2)c1,31.0,30.8
CC(=O)c1cccc(C(=O)Cc2ccccc2)c1,C=C(O)c1cccc(C(=O)Cc2ccccc2)c1,51.8,53.4
CC(=O)c1cccc(C(=O)Cc2ccccc2)c1,C=C(O)c1cccc(C(O)=Cc2ccccc2)c1,83.4,84.7
CC(C)(C)CC(=O)c1cccc(C#N)c1,CC(C)(C)C=C(O)c1cccc(C#N)c1,48.5,47.2
CC(C)(C)CC(=O)c1cccc(C(F)(F)F)c1,CC(C)(C)C=C(O)c1cccc(C(F)(F)F)c1,49.6,48.2
CC(C)(C)CC(=O)c1cccc(C(N)=O)c1,CC(C)(C)CC(=O)c1cccc(C(=N)O)c1,49.2,50.9
CC(C)(C)CC(=O)c1cccc(C(N)=O)c1,CC(C)(C)C=C(O)c1cccc(C(N)=O)c1,51.9,51.0
CC(C)(C)CC(=O)c1cccc(C(N)=O)c1,CC(C)(C)C=C(O)c1cccc(C(=N)O)c1,99.7,100.4
CC(C)(C)CC(=O)c1cccc(C2CC2)c1,CC(C)(C)C=C(O)c1cccc(C2CC2)c1,55.6,53.8